Conformers, calculated (isolated molecules, atoms numbered as in the SMILES, hydrogens last, ±0.1 kcal/mol)

Sc1ncccc1-c1ccccc1:

conformer: shape | ΔE (kcal/mol)
- 1: H14-S1-C2-N3 -3°; C6-C7-C8-C9 -121° | 0.00
- 2: H14-S1-C2-N3 -174°; C6-C7-C8-C9 -117° | 0.99

C#Cc1cnc(C(=O)O)nc1:

- 1: N5-C6-C7-O8 0°; C6-C7-O9-H14 0°; hydrogen bond O9-H···N10 1.99 Å | 0.00
- 2: N5-C6-C7-O8 1°; C6-C7-O9-H14 -180° | 2.25